**Computed bond dissociation enthalpies (isolated molecules, 298.15 K, some bonds left out, ±0.5 kcal/mol)**

OB(O)n1cccc1Br

bond  radicals formed         bond dissociation enthalpy (kcal/mol)
B-O   [OH] + O[B]n1cccc1Br    143.9
B-N   O[B]O + BrC1=CC=C[N]1   106.6
C-Br  OB(O)n1[c]ccc1 + [Br]   80.4
O-H   [O]B(O)n1cccc1Br + [H]  112.7
C-H   OB(O)n1[c]ccc1Br + [H]  119.9
C-H   OB(O)n1c[c]cc1Br + [H]  119.2
C-H   OB(O)n1cc[c]c1Br + [H]  120.2

NC1CNCO1

bond  radicals formed     bond dissociation enthalpy (kcal/mol)
C-N   [NH2] + [CH]1CNCO1  88.6
N-H   [NH]C1CNCO1 + [H]   102.5
C-H   N[C]1CNCO1 + [H]    94.9
C-H   NC1[CH]NCO1 + [H]   94.8
N-H   NC1C[N]CO1 + [H]    93.2
C-H   NC1CN[CH]O1 + [H]   94.5

OOCc1ccc(F)cc1

bond  radicals formed          bond dissociation enthalpy (kcal/mol)
O-O   [OH] + [O]Cc1ccc(F)cc1   44.8
C-O   [O]O + [CH2]c1ccc(F)cc1  57.9
C-F   OOCc1cc[c]cc1 + [F]      126.6
O-H   [O]OCc1ccc(F)cc1 + [H]   86.3
C-H   OOCc1[c]cc(F)cc1 + [H]   113.3
C-H   OOCc1c[c]c(F)cc1 + [H]   115.2

OCc1nccc(Cc2ccccc2)n1

bond  radicals formed                  bond dissociation enthalpy (kcal/mol)
C-O   [OH] + [CH2]c1nccc(Cc2ccccc2)n1  86.2
C-C   [CH2]O + [c]1nccc(Cc2ccccc2)n1   100.4
C-C   OCc1n[c]ccn1 + [CH2]c1ccccc1     88.2
C-C   [CH2]c1ccnc(CO)n1 + [c]1ccccc1   93.1
O-H   [O]Cc1nccc(Cc2ccccc2)n1 + [H]    109.4
C-H   O[CH]c1nccc(Cc2ccccc2)n1 + [H]   80.4
C-H   OCc1n[c]cc(Cc2ccccc2)n1 + [H]    106.9
C-H   OCc1nc[c]c(Cc2ccccc2)n1 + [H]    115.2
C-H   OCc1nccc([CH]c2ccccc2)n1 + [H]   84.7
C-H   OCc1nccc(Cc2[c]cccc2)n1 + [H]    112.8
C-H   OCc1nccc(Cc2c[c]ccc2)n1 + [H]    112.8
C-H   OCc1nccc(Cc2cc[c]cc2)n1 + [H]    113.0

CC#CC(CC=O)CS(C)(=O)=O

bond  radicals formed                   bond dissociation enthalpy (kcal/mol)
C-C   [CH3] + [C]#CC(CC=O)CS(C)(=O)=O   126.4
C-C   [C]#CC + CS(=O)(=O)C[CH]CC=O      120.6
C-C   CC#C[CH]CS(C)(=O)=O + [CH2]C=O    70.5
C-C   [CH2]C(C#CC)CS(C)(=O)=O + [CH]=O  85.1
C-C   CC#C[CH]CC=O + [CH2]S(C)(=O)=O    80.7
C-S   [CH2]C(C#CC)CC=O + C[S](=O)=O     72.7
C-S   CC#CC(CC=O)C[S](=O)=O + [CH3]     71.2
C-H   [CH2]C#CC(CC=O)CS(C)(=O)=O + [H]  91.4
C-H   CC#C[C](CC=O)CS(C)(=O)=O + [H]    84.2
C-H   CC#CC([CH]C=O)CS(C)(=O)=O + [H]   93.1
C-H   CC#CC(C[C]=O)CS(C)(=O)=O + [H]    89.9
C-H   CC#CC([CH]S(C)(=O)=O)CC=O + [H]   101.3
C-H   [CH2]S(=O)(=O)CC(C#CC)CC=O + [H]  104.6

CSCCN

bond  radicals formed   bond dissociation enthalpy (kcal/mol)
C-S   [CH3] + NCC[S]    73.3
C-S   C[S] + [CH2]CN    73.9
C-C   [CH2]SC + [CH2]N  75.4
C-N   [CH2]CSC + [NH2]  85.5
C-H   [CH2]SCCN + [H]   93.8
C-H   CS[CH]CN + [H]    93.3
C-H   CSC[CH]N + [H]    90.1
N-H   CSCC[NH] + [H]    100.4

NCC(Cl)CC1CCC1

bond  radicals formed            bond dissociation enthalpy (kcal/mol)
C-N   [NH2] + [CH2]C(Cl)CC1CCC1  86.0
C-C   [CH2]N + Cl[CH]CC1CCC1     81.7
C-Cl  NC[CH]CC1CCC1 + [Cl]       86.9
C-C   NC[CH]Cl + [CH2]C1CCC1     88.0
C-C   [CH2]C(Cl)CN + [CH]1CCC1   90.1
N-H   [NH]CC(Cl)CC1CCC1 + [H]    100.7
C-H   N[CH]C(Cl)CC1CCC1 + [H]    90.6
C-H   NC[C](Cl)CC1CCC1 + [H]     96.9
C-H   NCC(Cl)[CH]C1CCC1 + [H]    97.6
C-H   NCC(Cl)C[C]1CCC1 + [H]     98.4
C-H   NCC(Cl)CC1[CH]CC1 + [H]    100.5
C-H   NCC(Cl)CC1C[CH]C1 + [H]    100.2

CSc1cnc(Cc2ccccc2)cn1

bond  radicals formed                  bond dissociation enthalpy (kcal/mol)
C-S   [CH3] + [S]c1cnc(Cc2ccccc2)cn1   72.7
C-S   C[S] + [c]1cnc(Cc2ccccc2)cn1     84.4
C-C   CSc1cn[c]cn1 + [CH2]c1ccccc1     88.8
C-C   [CH2]c1cnc(SC)cn1 + [c]1ccccc1   90.3
C-H   [CH2]Sc1cnc(Cc2ccccc2)cn1 + [H]  94.7
C-H   CSc1[c]nc(Cc2ccccc2)cn1 + [H]    106.5
C-H   CSc1cnc([CH]c2ccccc2)cn1 + [H]   80.6
C-H   CSc1cnc(Cc2[c]cccc2)cn1 + [H]    112.4
C-H   CSc1cnc(Cc2c[c]ccc2)cn1 + [H]    112.5
C-H   CSc1cnc(Cc2cc[c]cc2)cn1 + [H]    112.9
C-H   CSc1cnc(Cc2ccccc2)[c]n1 + [H]    107.5